Calculated isomers (gas phase, 298.15 K, ±0.8 kJ/mol)

C21H26N2O

isomer                                               relative enthalpy (kJ/mol)
C=Cc1cc(NCc2cccc(O)c2)c2c(c1)[C@@H]([C@H](C)CN)CC2   2.7
C=Cc1cc(NCc2cccc(O)c2)c2c(c1)[C@@H]([C@@H](C)CN)CC2  0.0

C6H13NO

isomer           relative enthalpy (kJ/mol)
C/C(=C\N(C)C)CO  6.2
C/C(=C/N(C)C)CO  0.0

C5H9NO2

isomer          relative enthalpy (kJ/mol)
CO/C=N\CC(C)=O  15.0
CO/C=N/CC(C)=O  0.0

C7H9F3O2

isomer                           relative enthalpy (kJ/mol)
O=C1CC[C@@H](C(F)(F)F)C[C@@H]1O  14.5
O=C1CC[C@@H](C(F)(F)F)C[C@H]1O   0.0